Calculated bond dissociation enthalpy by substituent (isolated molecules, 298.15 K, ±0.03 eV)

| substituent | molecule | product | bond dissociation enthalpy (eV) |
| --- | --- | --- | --- |
| methoxy | COc1cccc(C(=O)OCSC)c1 | COc1[c]ccc(C(=O)OCSC)c1 + [H] | 4.933 |
| acetamido | CSCOC(=O)c1cccc(NC(C)=O)c1 | CSCOC(=O)c1cc[c]c(NC(C)=O)c1 + [H] | 4.902 |
| cyclopropyl | CSCOC(=O)c1cccc(C2CC2)c1 | CSCOC(=O)c1cc[c]c(C2CC2)c1 + [H] | 4.876 |
| methylthio | CSCOC(=O)c1cccc(SC)c1 | CSCOC(=O)c1cc[c]c(SC)c1 + [H] | 4.890 |
| mercapto | CSCOC(=O)c1cccc(S)c1 | CSCOC(=O)c1cc[c]c(S)c1 + [H] | 4.921 |
| hydroxy | CSCOC(=O)c1cccc(O)c1 | CSCOC(=O)c1cc[c]c(O)c1 + [H] | 4.957 |
| tert-butyl | CSCOC(=O)c1cccc(C(C)(C)C)c1 | CSCOC(=O)c1cc[c]c(C(C)(C)C)c1 + [H] | 4.833 |
| fluoro | CSCOC(=O)c1cccc(F)c1 | CSCOC(=O)c1cc[c]c(F)c1 + [H] | 5.003 |
| H | CSCOC(=O)c1ccccc1 | CSCOC(=O)c1cc[c]cc1 + [H] | 4.892 |
| dimethylamino | CSCOC(=O)c1cccc(N(C)C)c1 | CSCOC(=O)c1cc[c]c(N(C)C)c1 + [H] | 4.827 |
| trifluoromethyl | CSCOC(=O)c1cccc(C(F)(F)F)c1 | CSCOC(=O)c1cc[c]c(C(F)(F)F)c1 + [H] | 4.962 |
| methyl | CSCOC(=O)c1cccc(C)c1 | CSCOC(=O)c1cc[c]c(C)c1 + [H] | 4.886 |